Distorted molecules, computed positions (Å) and forces (eV/Å, ±0.009). Atoms in the order of the SMILES, hydrogens last

**CC(=O)OCC(=O)N(C)Cc1ccccc1**

Energy above the relaxed shape: 0.687 eV

atom x y z Fx Fy Fz
C1 2.063 -0.678 -4.234 -0.027 -0.031 -0.020
C2 1.523 -0.253 -2.907 0.013 0.008 0.031
O3 0.366 -0.035 -2.652 -0.020 0.005 -0.006
O4 2.509 -0.141 -1.991 -0.005 -0.008 -0.010
C5 2.042 0.069 -0.672 0.022 -0.013 -0.007
C6 1.386 -1.214 -0.151 -0.009 0.018 0.000
O7 1.472 -2.247 -0.787 0.003 -0.016 -0.006
N8 0.745 -1.120 1.043 -0.017 0.019 -0.014
C9 0.020 -2.272 1.547 0.020 -0.004 0.007
C10 0.534 0.124 1.754 0.038 0.039 0.044
C11 -0.829 0.741 1.521 -0.429 0.217 -0.005
C12 -1.426 0.709 0.261 0.034 -0.019 -0.019
C13 -2.662 1.315 0.060 0.138 0.043 0.441
C14 -3.312 1.954 1.110 -0.149 0.740 2.382
C15 -2.782 2.044 2.467 5.259 -5.124 -8.602
C16 -1.486 1.379 2.571 -1.907 1.271 0.952
H17 2.288 -1.743 -4.179 -0.001 0.020 0.005
H18 2.984 -0.149 -4.460 0.019 0.010 -0.002
H19 1.316 -0.503 -5.001 0.015 -0.003 0.007
H20 2.923 0.307 -0.081 -0.003 0.006 0.000
H21 1.345 0.904 -0.652 -0.006 0.012 0.001
H22 0.280 -3.133 0.942 -0.008 0.000 -0.002
H23 0.298 -2.452 2.585 -0.006 -0.003 0.005
H24 -1.055 -2.097 1.493 -0.013 -0.004 0.001
H25 1.315 0.833 1.484 -0.016 -0.022 0.009
H26 0.657 -0.074 2.821 0.000 0.003 0.014
H27 -0.936 0.215 -0.569 -0.003 0.001 0.006
H28 -3.114 1.286 -0.921 -0.044 0.033 0.041
H29 -4.272 2.422 0.951 -0.089 -0.024 -0.240
H30 -3.224 2.474 3.192 -3.033 2.949 4.980
H31 -1.032 1.398 3.554 0.222 -0.122 0.008

Bond to hydrogen, length, relaxed length, force on H away from its neighbour:
C1–H17 1.090 1.090 -0.019
C1–H18 1.086 1.086 0.021
C1–H19 1.085 1.085 -0.016
C5–H20 1.087 1.087 -0.001
C5–H21 1.088 1.088 0.013
C9–H22 1.084 1.084 -0.001
C9–H23 1.090 1.090 0.004
C9–H24 1.090 1.090 0.012
C10–H25 1.089 1.089 -0.028
C10–H26 1.092 1.092 0.013
C12–H27 1.083 1.083 -0.006
C13–H28 1.081 1.081 -0.020
C14–H29 1.080 1.080 0.104
C15–H30 0.952 1.082 6.534
C16–H31 1.083 1.083 0.098

**O=C(C[N+](=O)[O-])SCCCO**

Energy above the relaxed shape: 0.261 eV

atom x y z Fx Fy Fz
O1 -1.188 -0.921 -0.175 0.031 0.014 -0.051
C2 -0.456 -0.599 -1.083 -0.034 -0.027 0.053
C3 -0.060 -1.598 -2.158 -0.025 -0.014 -0.017
N4 0.428 -2.843 -1.493 0.051 0.050 0.044
O5 -0.100 -3.894 -1.801 -0.023 -0.041 -0.019
O6 1.342 -2.700 -0.696 -0.023 -0.004 -0.022
S7 0.215 0.989 -1.352 -0.004 -0.004 0.001
C8 -0.522 1.920 0.015 0.055 -0.304 0.158
C9 0.372 2.002 1.245 0.502 -0.153 0.711
C10 0.614 0.684 2.027 -3.575 -1.163 -5.059
O11 -0.657 0.165 2.463 0.543 0.288 0.599
H12 -0.926 -1.866 -2.757 0.012 0.007 0.010
H13 0.753 -1.236 -2.781 0.011 0.005 -0.003
H14 -0.720 2.908 -0.395 0.035 0.017 0.045
H15 -1.475 1.444 0.245 0.000 0.001 -0.004
H16 -0.094 2.699 1.943 -0.019 0.093 -0.035
H17 1.346 2.411 0.968 -0.008 0.109 -0.053
H18 1.044 -0.054 1.296 0.058 0.543 0.827
H19 1.221 0.820 2.811 2.054 0.467 2.917
H20 -1.084 -0.319 1.749 0.359 0.113 -0.104

Bond to hydrogen, length, relaxed length, force on H away from its neighbour:
C3–H12 1.087 1.087 -0.017
C3–H13 1.086 1.086 0.012
C8–H14 1.088 1.088 -0.008
C8–H15 1.090 1.090 -0.001
C9–H16 1.091 1.091 0.045
C9–H17 1.092 1.092 0.047
C10–H18 1.124 1.094 -0.872
C10–H19 1.001 1.088 3.594
O11–H20 0.962 0.962 -0.139

**N#CCCC=[N+]=[N-]**

Energy above the relaxed shape: 3.502 eV

atom x y z Fx Fy Fz
N1 -1.535 -2.097 -1.521 0.861 0.386 1.421
C2 -0.981 -1.745 -0.549 -0.650 -0.449 -1.480
C3 -0.330 -1.117 0.579 -0.527 1.259 2.520
C4 0.728 0.076 0.161 5.721 -15.645 6.448
C5 0.292 0.944 -0.597 -5.655 12.947 -7.901
N6 0.010 2.103 -0.045 -0.271 8.105 3.812
N7 -0.107 3.246 0.447 0.516 -7.158 -3.021
H8 0.253 -1.796 1.280 -0.952 0.433 -1.156
H9 -1.185 -0.618 1.238 1.680 -0.980 -1.323
H10 1.060 0.309 1.167 0.505 0.713 -0.367
H11 1.589 -0.733 -0.394 -1.821 2.555 1.501
H12 -0.109 1.201 -1.584 0.594 -2.165 -0.453

Bond to hydrogen, length, relaxed length, force on H away from its neighbour:
C3–H8 1.137 1.090 -1.460
C3–H9 1.189 1.089 -2.352
C4–H10 1.085 1.090 -0.033
C4–H11 1.305 1.090 -3.423
C5–H12 1.096 1.076 -0.317

**N#C[C@@H](CCC(=O)O)Oc1ccccc1**

Energy above the relaxed shape: 1.589 eV

atom x y z Fx Fy Fz
N1 0.745 -3.544 -0.472 0.002 0.051 0.015
C2 0.818 -2.427 -0.183 -0.007 -0.061 -0.012
C3 0.941 -1.004 0.194 0.043 0.022 -0.001
C4 2.409 -0.640 0.374 0.096 -0.015 -0.219
C5 2.599 0.811 0.779 -0.022 -1.434 -0.793
C6 2.090 1.107 2.161 0.852 -2.010 -3.236
O7 1.579 0.312 2.909 -0.058 1.105 0.802
O8 2.377 2.366 2.222 -2.786 2.425 7.989
O9 0.422 -0.166 -0.818 -0.012 -0.010 -0.001
C10 -0.942 -0.090 -0.957 0.022 -0.008 0.008
C11 -1.849 -0.858 -0.237 -0.026 0.002 0.004
C12 -3.214 -0.681 -0.464 0.017 -0.009 0.003
C13 -3.669 0.239 -1.395 0.015 -0.003 0.021
C14 -2.745 0.997 -2.113 0.000 0.022 -0.028
C15 -1.387 0.835 -1.899 -0.030 -0.009 0.008
H16 0.407 -0.850 1.133 -0.017 -0.001 0.004
H17 2.926 -0.826 -0.567 -0.012 -0.069 -0.024
H18 2.831 -1.303 1.127 0.002 -0.005 0.005
H19 2.099 1.483 0.082 -0.006 -0.090 0.005
H20 3.656 1.079 0.758 -0.039 -0.096 -0.011
H21 1.920 2.507 3.383 1.971 0.189 -4.522
H22 -1.525 -1.598 0.480 -0.004 0.010 -0.013
H23 -3.918 -1.280 0.095 -0.004 -0.003 0.001
H24 -4.727 0.366 -1.564 -0.017 0.002 -0.007
H25 -3.085 1.717 -2.845 0.003 -0.010 0.010
H26 -0.657 1.413 -2.447 0.016 0.007 -0.008

Bond to hydrogen, length, relaxed length, force on H away from its neighbour:
C3–H16 1.091 1.091 0.012
C4–H17 1.090 1.090 0.027
C4–H18 1.088 1.088 0.007
C5–H19 1.090 1.090 -0.056
C5–H20 1.091 1.091 -0.061
O8–H21 1.256 0.966 -4.877
C11–H22 1.080 1.080 -0.017
C12–H23 1.080 1.080 0.005
C13–H24 1.079 1.079 0.018
C14–H25 1.082 1.082 -0.014
C15–H26 1.080 1.080 0.019